Heats of reaction (calculated, isolated molecules, 298.15 K, ±0.03 eV):

reaction: type | ΔH (eV)
- CC#CPCc1ccc(OC)cc1 + O[N+](=O)[O-] ⇌ CC#CPCc1ccc(OC)cc1[N+](=O)[O-] + O: nitration of the aromatic ring with nitric acid | -1.314
- CC#CPCc1ccc(OC)cc1 + ClCl ⇌ CC#CPCc1ccc(OC)c(Cl)c1 + Cl: chlorination of the aromatic ring | -1.226
- CC#CPCc1ccc(OC)cc1 + ClCl ⇌ CC#CPCc1ccc(OCCl)cc1 + Cl: chlorination of a saturated carbon | -1.318
- CC#CPCc1ccc(OC)cc1 + O[N+](=O)[O-] ⇌ CC#CPCc1ccc(OC)c([N+](=O)[O-])c1 + O: nitration of the aromatic ring with nitric acid | -1.140
- CC#CPCc1ccc(OC)cc1 + [H][H] ⇌ CC=CPCc1ccc(OC)cc1: hydrogenation of the C#C bond to C=C | -1.550
- CC#CPCc1ccc(OC)cc1 + ClCl ⇌ CC#CPCc1ccc(OC)cc1Cl + Cl: chlorination of the aromatic ring | -1.321
- CC#CPCc1ccc(OC)cc1 + C ⇌ CC#CPC + COc1ccc(C)cc1: exchange of groups with methane | 0.149
- CC#CPCc1ccc(OC)cc1 + ClCl ⇌ CC#CPC(Cl)c1ccc(OC)cc1 + Cl: chlorination of a saturated carbon | -1.203
- CN(C)c1cccc(C(=O)NCBr)c1 + C ⇌ Cc1cccc(N(C)C)c1 + O=CNCBr: exchange of groups with methane | 0.480
- CN(C)c1cccc(C(=O)NCBr)c1 + ClCl ⇌ CN(C)c1cccc(C(=O)NC(Cl)Br)c1 + Cl: chlorination of a saturated carbon | -1.108
- CN(C)c1cccc(C(=O)NCBr)c1 + N ⇌ CN(C)c1cccc(C(=O)NCN)c1 + Br: exchange of bromine for amino | 0.075
- CN(C)c1cccc(C(=O)NCBr)c1 + ClCl ⇌ CN(C)c1cccc(C(=O)NCBr)c1Cl + Cl: chlorination of the aromatic ring | -1.017
- CN(C)c1cccc(C(=O)NCBr)c1 + O[N+](=O)[O-] ⇌ CN(C)c1cccc(C(=O)NCBr)c1[N+](=O)[O-] + O: nitration of the aromatic ring with nitric acid | -0.944
- CN(C)c1cccc(C(=O)NCBr)c1 + ClCl ⇌ CN(C)c1ccc(Cl)c(C(=O)NCBr)c1 + Cl: chlorination of the aromatic ring | -1.173
- CN(C)c1cccc(C(=O)NCBr)c1 + O[N+](=O)[O-] ⇌ CN(C)c1ccc([N+](=O)[O-])c(C(=O)NCBr)c1 + O: nitration of the aromatic ring with nitric acid | -1.126
- CN(C)c1cccc(C(=O)NCBr)c1 + ClCl ⇌ CN(CCl)c1cccc(C(=O)NCBr)c1 + Cl: chlorination of a saturated carbon | -1.427
- O=[N+]([O-])c1ccc(C(Cl)CO)cc1 ⇌ C=C(Cl)c1ccc([N+](=O)[O-])cc1 + O: loss of water | 0.380
- O=[N+]([O-])c1ccc(C(Cl)CO)cc1 + ClCl ⇌ O=[N+]([O-])c1ccc(C(Cl)C(O)Cl)cc1 + Cl: chlorination of a saturated carbon | -1.347
- O=[N+]([O-])c1ccc(C(Cl)CO)cc1 + O[N+](=O)[O-] ⇌ O=[N+]([O-])c1ccc(C(Cl)CO)cc1[N+](=O)[O-] + O: nitration of the aromatic ring with nitric acid | -0.796
- O=[N+]([O-])c1ccc(C(Cl)CO)cc1 + ClCl ⇌ O=[N+]([O-])c1ccc(C(Cl)CO)c(Cl)c1 + Cl: chlorination of the aromatic ring | -1.189
- O=[N+]([O-])c1ccc(C(Cl)CO)cc1 + ClCl ⇌ O=[N+]([O-])c1ccc(C(Cl)(Cl)CO)cc1 + Cl: chlorination of a saturated carbon | -1.106
- O=[N+]([O-])c1ccc(C(Cl)CO)cc1 ⇌ O=CC(Cl)c1ccc([N+](=O)[O-])cc1 + [H][H]: loss of hydrogen from the alcohol | 0.950
- O=[N+]([O-])c1ccc(C(Cl)CO)cc1 + O[N+](=O)[O-] ⇌ O=[N+]([O-])c1ccc(C(Cl)CO)c([N+](=O)[O-])c1 + O: nitration of the aromatic ring with nitric acid | -1.034
- O=[N+]([O-])c1ccc(C(Cl)CO)cc1 + C ⇌ CC(Cl)c1ccc([N+](=O)[O-])cc1 + CO: exchange of groups with methane | 0.277
- C#Cc1ccc(C#C)cc1 + O[N+](=O)[O-] ⇌ C#Cc1ccc(C#C)c([N+](=O)[O-])c1 + O: nitration of the aromatic ring with nitric acid | -1.060
- C#Cc1ccc(C#C)cc1 + ClCl ⇌ C#Cc1ccc(C#C)c(Cl)c1 + Cl: chlorination of the aromatic ring | -1.206
- C#Cc1ccc(C#C)cc1 + C ⇌ C#C + C#Cc1ccc(C)cc1: exchange of groups with methane | 0.338
- C#Cc1ccc(C#C)cc1 + [H][H] ⇌ C#Cc1ccc(C=C)cc1: hydrogenation of the C#C bond to C=C | -1.780
- Nc1cccnc1OC(F)(F)F + O[N+](=O)[O-] ⇌ Nc1cc([N+](=O)[O-])cnc1OC(F)(F)F + O: nitration of the aromatic ring with nitric acid | -1.220
- Nc1cccnc1OC(F)(F)F + O[N+](=O)[O-] ⇌ Nc1c([N+](=O)[O-])ccnc1OC(F)(F)F + O: nitration of the aromatic ring with nitric acid | -1.283
- Nc1cccnc1OC(F)(F)F + ClCl ⇌ Nc1c(Cl)ccnc1OC(F)(F)F + Cl: chlorination of the aromatic ring | -1.291
- Nc1cccnc1OC(F)(F)F + ClCl ⇌ Nc1cc(Cl)cnc1OC(F)(F)F + Cl: chlorination of the aromatic ring | -1.209
- [N-]=[N+]=CC1CC(C=O)CO1 + CO ⇌ COC(O)C1COC(C=[N+]=[N-])C1: addition of methanol to the carbonyl group | -0.549
- [N-]=[N+]=CC1CC(C=O)CO1 + O ⇌ [N-]=[N+]=CC1CC(C(O)O)CO1: hydration of the carbonyl group | -0.339
- [N-]=[N+]=CC1CC(C=O)CO1 + CN ⇌ CN=CC1COC(C=[N+]=[N-])C1 + O: imine formation with methylamine | -0.227
- [N-]=[N+]=CC1CC(C=O)CO1 + C ⇌ C=O + CC1COC(C=[N+]=[N-])C1: exchange of groups with methane | 0.437
- [N-]=[N+]=CC1CC(C=O)CO1 + ClCl ⇌ [N-]=[N+]=CC1CC(Cl)(C=O)CO1 + Cl: chlorination of a saturated carbon | -1.248
- [N-]=[N+]=CC1CC(C=O)CO1 + C#N ⇌ N#CC(O)C1COC(C=[N+]=[N-])C1: addition of hydrogen cyanide to the carbonyl group | -0.551
- [N-]=[N+]=CC1CC(C=O)CO1 + NO ⇌ [N-]=[N+]=CC1CC(C=NO)CO1 + O: oxime formation | -0.534
- [N-]=[N+]=CC1CC(C=O)CO1 + O ⇌ O=CC1COC(CO)C1 + N#N: exchange of diazo nitrogen for water | -2.578
- NCc1cccc2cc(O)[nH]c12 + ClCl ⇌ NC(Cl)c1cccc2cc(O)[nH]c12 + Cl: chlorination of a saturated carbon | -1.428
- NCc1cccc2cc(O)[nH]c12 + ClCl ⇌ NCc1cccc2c(Cl)c(O)[nH]c12 + Cl: chlorination of the aromatic ring | -1.245
- NCc1cccc2cc(O)[nH]c12 + C ⇌ CN + Cc1cccc2cc(O)[nH]c12: exchange of groups with methane | 0.302
- NCc1cccc2cc(O)[nH]c12 + O[N+](=O)[O-] ⇌ NCc1c([N+](=O)[O-])ccc2cc(O)[nH]c12 + O: nitration of the aromatic ring with nitric acid | -1.305
- NCc1cccc2cc(O)[nH]c12 + O[N+](=O)[O-] ⇌ NCc1cccc2c([N+](=O)[O-])c(O)[nH]c12 + O: nitration of the aromatic ring with nitric acid | -1.756
- NCc1cccc2cc(O)[nH]c12 + ClCl ⇌ NCc1cc(Cl)cc2cc(O)[nH]c12 + Cl: chlorination of the aromatic ring | -1.295
- CS(=O)C=CCO + BrBr ⇌ CS(=O)C(Br)C(Br)CO: addition of bromine to the C=C bond | -1.221
- CS(=O)C=CCO + ClCl ⇌ CS(=O)C=CC(O)Cl + Cl: chlorination of a saturated carbon | -1.416
- CS(=O)C=CCO + C ⇌ C=CS(C)=O + CCO: exchange of groups with methane | 0.216
- CS(=O)C=CCO + Cl ⇌ CS(=O)CC(Cl)CO: addition of hydrogen chloride to the C=C bond | -0.820
- CS(=O)C=CCO + O ⇌ CS(=O)CC(O)CO: addition of water to the C=C bond | -0.698
- CS(=O)C=CCO + O ⇌ CS(=O)C(O)CCO: addition of water to the C=C bond | -0.622
- CS(=O)C=CCO ⇌ CS(=O)C=CC=O + [H][H]: loss of hydrogen from the alcohol | 0.730
- CS(=O)C=CCO + Br ⇌ CS(=O)C(Br)CCO: addition of hydrogen bromide to the C=C bond | -0.772